Enthalpies of homolysis of CC(C)C1C=CC=C1 (computed, gas phase, 298.15 K, from a machine-learned potential, ±0.5 kcal/mol)

bond: radicals formed; enthalpy of homolysis (kcal/mol)
C-H: CC(C)C1[C]=CC=C1 + hydrogen atom, [H]; 115.5
C-H: CC(C)C1C=[C]C=C1 + hydrogen atom, [H]; 115.1
C-H: [CH2]C(C)C1C=CC=C1 + hydrogen atom, [H]; 101.5
C-H: C[C](C)C1C=CC=C1 + hydrogen atom, [H]; 96.8
C-C: methyl radical, [CH3] + C[CH]C1C=CC=C1; 88.4
C-H: CC(C)[C]1C=CC=C1 + hydrogen atom, [H]; 79.2
C-C: isopropyl radical, C[CH]C + [CH]1C=CC=C1; 68.9